Relaxed molecules, calculated positions (Å). Atoms in the order of the SMILES, hydrogens last

| atom | x (Å) | y (Å) | z (Å) |
| --- | --- | --- | --- |
| C1 | -1.755 | -2.373 | 0.021 |
| C2 | -1.244 | -1.299 | -0.898 |
| O3 | -0.620 | -1.543 | -1.907 |
| C4 | -1.559 | 0.134 | -0.493 |
| C5 | -0.669 | 0.583 | 0.639 |
| N6 | -1.143 | 0.621 | 1.826 |
| C7 | 0.705 | 0.918 | 0.283 |
| C8 | 1.402 | 0.836 | -0.886 |
| C9 | 2.725 | 1.289 | -0.594 |
| C10 | 2.728 | 1.609 | 0.724 |
| O11 | 1.510 | 1.389 | 1.279 |
| H12 | -2.835 | -2.455 | -0.114 |
| H13 | -1.289 | -3.323 | -0.218 |
| H14 | -1.584 | -2.099 | 1.061 |
| H15 | -2.584 | 0.196 | -0.133 |
| H16 | -1.425 | 0.770 | -1.366 |
| H17 | -0.423 | 0.926 | 2.480 |
| H18 | 1.020 | 0.467 | -1.821 |
| H19 | 3.556 | 1.363 | -1.270 |
| H20 | 3.482 | 1.991 | 1.388 |

Bonds of each atom but hydrogen, with their lengths:
C1: C2 1.503, H12 1.091, H13 1.085, H14 1.089
C2: C1 1.503, O3 1.211, C4 1.522
O3: C2 1.211
C4: C2 1.522, C5 1.508, H15 1.088, H16 1.088
C5: C4 1.508, N6 1.279, C7 1.458
N6: C5 1.279, H17 1.019
C7: C5 1.458, C8 1.363, O11 1.365
C8: C7 1.363, C9 1.429, H18 1.075
C9: C8 1.429, C10 1.356, H19 1.074
C10: C9 1.356, O11 1.356, H20 1.075
O11: C7 1.365, C10 1.356

Double bonds: C2=O3, C5=N6
Aromatic bonds: C7:C8, C7:O11, C8:C9, C9:C10, C10:O11

SMILES: CC(=O)CC(=N)c1ccco1


| atom | x (Å) | y (Å) | z (Å) |
| --- | --- | --- | --- |
| C1 | -0.505 | 3.107 | 0.959 |
| C2 | 0.075 | 2.295 | 0.081 |
| C3 | 0.648 | 0.946 | 0.388 |
| O4 | 0.461 | 0.692 | 1.790 |
| C5 | 1.283 | -0.212 | 2.339 |
| N6 | 2.206 | -0.799 | 1.703 |
| C7 | -0.009 | -0.138 | -0.433 |
| C8 | 0.748 | -0.965 | -1.256 |
| C9 | 0.139 | -1.951 | -2.025 |
| C10 | -1.236 | -2.109 | -1.950 |
| Cl11 | -2.006 | -3.336 | -2.902 |
| C12 | -2.011 | -1.302 | -1.126 |
| C13 | -1.391 | -0.314 | -0.375 |
| H14 | -0.597 | 2.836 | 2.000 |
| H15 | -0.896 | 4.064 | 0.647 |
| H16 | 0.156 | 2.582 | -0.960 |
| H17 | 1.719 | 0.940 | 0.179 |
| H18 | 1.032 | -0.344 | 3.388 |
| H19 | 2.702 | -1.428 | 2.324 |
| H20 | 1.823 | -0.851 | -1.279 |
| H21 | 0.722 | -2.595 | -2.666 |
| H22 | -3.081 | -1.445 | -1.085 |
| H23 | -1.984 | 0.330 | 0.260 |

Bonds of each atom but hydrogen, with their lengths:
C1: C2 1.329, H14 1.080, H15 1.080
C2: C1 1.329, C3 1.497, H16 1.083
C3: C2 1.497, O4 1.437, C7 1.510, H17 1.091
O4: C3 1.437, C5 1.340
C5: O4 1.340, N6 1.265, H18 1.087
N6: C5 1.265, H19 1.014
C7: C3 1.510, C8 1.391, C13 1.394
C8: C7 1.391, C9 1.391, H20 1.081
C9: C8 1.391, C10 1.386, H21 1.080
C10: C9 1.386, Cl11 1.733, C12 1.390
Cl11: C10 1.733
C12: C10 1.390, C13 1.387, H22 1.080
C13: C7 1.394, C12 1.387, H23 1.081

Double bonds: C1=C2, C5=N6
Aromatic bonds: C7:C8, C7:C13, C8:C9, C9:C10, C10:C12, C12:C13

SMILES: C=C[C@@H](OC=N)c1ccc(Cl)cc1


| atom | x (Å) | y (Å) | z (Å) |
| --- | --- | --- | --- |
| C1 | -0.563 | -0.983 | 2.602 |
| P2 | -1.197 | 0.567 | 1.860 |
| C3 | -0.406 | 1.801 | 2.970 |
| C4 | -0.116 | 0.743 | 0.421 |
| C5 | 0.605 | -0.220 | -0.163 |
| C6 | 1.363 | -0.017 | -1.433 |
| S7 | 0.716 | -1.007 | -2.772 |
| C8 | -0.922 | -0.391 | -3.004 |
| O9 | 1.482 | -0.701 | -3.946 |
| O10 | 0.620 | -2.360 | -2.307 |
| H11 | -1.010 | -1.098 | 3.588 |
| H12 | 0.523 | -0.975 | 2.700 |
| H13 | -0.863 | -1.840 | 1.999 |
| H14 | -0.908 | 1.783 | 3.936 |
| H15 | 0.657 | 1.601 | 3.112 |
| H16 | -0.528 | 2.798 | 2.548 |
| H17 | -0.136 | 1.728 | -0.042 |
| H18 | 0.639 | -1.221 | 0.251 |
| H19 | 1.359 | 1.019 | -1.767 |
| H20 | 2.397 | -0.363 | -1.363 |
| H21 | -1.350 | -1.000 | -3.797 |
| H22 | -0.874 | 0.650 | -3.310 |
| H23 | -1.486 | -0.512 | -2.084 |

Bonds of each atom but hydrogen, with their lengths:
C1: P2 1.832, H11 1.089, H12 1.090, H13 1.090
P2: C1 1.832, C3 1.839, C4 1.808
C3: P2 1.839, H14 1.089, H15 1.091, H16 1.089
C4: P2 1.808, C5 1.337, H17 1.089
C5: C4 1.337, C6 1.493, H18 1.084
C6: C5 1.493, S7 1.787, H19 1.089, H20 1.093
S7: C6 1.787, C8 1.765, O9 1.435, O10 1.434
C8: S7 1.765, H21 1.088, H22 1.086, H23 1.086
O9: S7 1.435
O10: S7 1.434

Double bonds: C4=C5, S7=O9, S7=O10

SMILES: CP(C)/C=C/CS(C)(=O)=O


| atom | x (Å) | y (Å) | z (Å) |
| --- | --- | --- | --- |
| C1 | 2.262 | -2.834 | -0.779 |
| O2 | 1.077 | -2.078 | -0.855 |
| C3 | 1.336 | -0.696 | -0.763 |
| C4 | 0.013 | 0.057 | -0.811 |
| C5 | 0.277 | 1.532 | -0.931 |
| C6 | 0.024 | 2.417 | 0.036 |
| C7 | -0.542 | 2.044 | 1.373 |
| C8 | -0.443 | 0.543 | 1.626 |
| C9 | -0.881 | -0.265 | 0.399 |
| Si10 | -2.700 | -0.040 | -0.017 |
| H11 | 2.780 | -2.662 | 0.169 |
| H12 | 2.944 | -2.586 | -1.598 |
| H13 | 1.986 | -3.882 | -0.849 |
| H14 | 1.977 | -0.376 | -1.595 |
| H15 | 1.868 | -0.472 | 0.170 |
| H16 | -0.482 | -0.278 | -1.730 |
| H17 | 0.702 | 1.877 | -1.867 |
| H18 | 0.226 | 3.466 | -0.147 |
| H19 | -1.585 | 2.374 | 1.425 |
| H20 | -0.017 | 2.593 | 2.157 |
| H21 | -1.044 | 0.269 | 2.495 |
| H22 | 0.593 | 0.296 | 1.872 |
| H23 | -0.771 | -1.332 | 0.616 |
| H24 | -3.528 | -0.334 | 1.173 |
| H25 | -3.067 | -0.973 | -1.102 |
| H26 | -3.005 | 1.335 | -0.467 |

Bonds of each atom but hydrogen, with their lengths:
C1: O2 1.408, H11 1.094, H12 1.094, H13 1.086
O2: C1 1.408, C3 1.409
C3: O2 1.409, C4 1.523, H14 1.098, H15 1.097
C4: C3 1.523, C5 1.503, C9 1.539, H16 1.096
C5: C4 1.503, C6 1.335, H17 1.084
C6: C5 1.335, C7 1.499, H18 1.084
C7: C6 1.499, C8 1.525, H19 1.095, H20 1.092
C8: C7 1.525, C9 1.533, H21 1.092, H22 1.093
C9: C4 1.539, C8 1.533, Si10 1.879, H23 1.094
Si10: C9 1.879, H24 1.479, H25 1.477, H26 1.479

Double bond: C5=C6

SMILES: COC[C@@H]1C=CCC[C@H]1[SiH3]


| atom | x (Å) | y (Å) | z (Å) |
| --- | --- | --- | --- |
| O1 | 0.625 | -1.476 | 1.568 |
| C2 | -0.445 | -1.367 | 1.030 |
| C3 | -1.724 | -1.897 | 1.631 |
| Br4 | -2.586 | -0.464 | 2.609 |
| S5 | -0.701 | -0.585 | -0.551 |
| C6 | 0.980 | -0.014 | -0.840 |
| O7 | 1.205 | 1.314 | -0.379 |
| C8 | 0.990 | 2.278 | -1.289 |
| F9 | 1.848 | 2.205 | -2.312 |
| F10 | 1.141 | 3.445 | -0.700 |
| F11 | -0.236 | 2.219 | -1.820 |
| H12 | -1.494 | -2.683 | 2.340 |
| H13 | -2.427 | -2.228 | 0.873 |
| H14 | 1.188 | -0.098 | -1.903 |
| H15 | 1.640 | -0.651 | -0.259 |

Bonds of each atom but hydrogen, with their lengths:
O1: C2 1.203
C2: O1 1.203, C3 1.509, S5 1.782
C3: C2 1.509, Br4 1.937, H12 1.083, H13 1.086
Br4: C3 1.937
S5: C2 1.782, C6 1.799
C6: S5 1.799, O7 1.424, H14 1.086, H15 1.086
O7: C6 1.424, C8 1.343
C8: O7 1.343, F9 1.337, F10 1.316, F11 1.337
F9: C8 1.337
F10: C8 1.316
F11: C8 1.337

Double bond: O1=C2

SMILES: O=C(CBr)SCOC(F)(F)F


| atom | x (Å) | y (Å) | z (Å) |
| --- | --- | --- | --- |
| O1 | -1.671 | -2.817 | -2.063 |
| C2 | -0.566 | -2.452 | -1.731 |
| C3 | -0.302 | -1.262 | -0.893 |
| C4 | -1.355 | -0.468 | -0.438 |
| C5 | -1.091 | 0.640 | 0.350 |
| C6 | 0.227 | 0.958 | 0.684 |
| C7 | 0.500 | 2.133 | 1.579 |
| F8 | -0.388 | 3.131 | 1.336 |
| F9 | 1.742 | 2.630 | 1.351 |
| C10 | 1.278 | 0.169 | 0.233 |
| C11 | 1.010 | -0.941 | -0.559 |
| H12 | 0.333 | -3.011 | -2.047 |
| H13 | -2.366 | -0.733 | -0.715 |
| H14 | -1.898 | 1.268 | 0.698 |
| H15 | 0.433 | 1.888 | 2.639 |
| H16 | 2.294 | 0.427 | 0.492 |
| H17 | 1.821 | -1.561 | -0.919 |

Bonds of each atom but hydrogen, with their lengths:
O1: C2 1.210
C2: O1 1.210, C3 1.479, H12 1.105
C3: C2 1.479, C4 1.395, C11 1.391
C4: C3 1.395, C5 1.385, H13 1.081
C5: C4 1.385, C6 1.396, H14 1.080
C6: C5 1.396, C7 1.502, C10 1.389
C7: C6 1.502, F8 1.358, F9 1.357, H15 1.090
F8: C7 1.358
F9: C7 1.357
C10: C6 1.389, C11 1.390, H16 1.080
C11: C3 1.391, C10 1.390, H17 1.082

Double bond: O1=C2
Aromatic bonds: C3:C4, C3:C11, C4:C5, C5:C6, C6:C10, C10:C11

SMILES: O=Cc1ccc(C(F)F)cc1


| atom | x (Å) | y (Å) | z (Å) |
| --- | --- | --- | --- |
| C1 | -0.270 | 0.752 | -2.754 |
| C2 | 0.536 | 0.764 | -1.860 |
| C3 | 1.521 | 0.764 | -0.774 |
| C4 | 2.831 | 1.396 | -1.149 |
| C5 | 3.150 | 1.829 | -2.364 |
| O6 | 1.048 | 1.479 | 0.367 |
| C7 | 0.074 | 0.881 | 1.099 |
| C8 | -0.542 | -0.269 | 0.829 |
| O9 | -1.502 | -0.689 | 1.742 |
| C10 | -2.079 | -1.891 | 1.500 |
| C11 | -3.114 | -2.187 | 2.541 |
| O12 | -1.791 | -2.595 | 0.571 |
| H13 | -0.989 | 0.741 | -3.536 |
| H14 | 1.704 | -0.273 | -0.470 |
| H15 | 3.533 | 1.465 | -0.328 |
| H16 | 2.450 | 1.768 | -3.185 |
| H17 | 4.123 | 2.255 | -2.557 |
| H18 | -0.173 | 1.456 | 1.978 |
| H19 | -0.402 | -0.904 | -0.028 |
| H20 | -3.457 | -3.208 | 2.425 |
| H21 | -3.951 | -1.502 | 2.417 |
| H22 | -2.701 | -2.032 | 3.534 |

Bonds of each atom but hydrogen, with their lengths:
C1: C2 1.204, H13 1.062
C2: C1 1.204, C3 1.466
C3: C2 1.466, C4 1.502, O6 1.427, H14 1.096
C4: C3 1.502, C5 1.329, H15 1.082
C5: C4 1.329, H16 1.081, H17 1.080
O6: C3 1.427, C7 1.357
C7: O6 1.357, C8 1.332, H18 1.079
C8: C7 1.332, O9 1.390, H19 1.076
O9: C8 1.390, C10 1.355
C10: O9 1.355, C11 1.498, O12 1.201
C11: C10 1.498, H20 1.083, H21 1.089, H22 1.087
O12: C10 1.201

Double bonds: C4=C5, C7=C8, C10=O12
Triple bond: C1#C2

SMILES: C#C[C@@H](C=C)O/C=C/OC(C)=O


| atom | x (Å) | y (Å) | z (Å) |
| --- | --- | --- | --- |
| C1 | 0.143 | -0.410 | 2.924 |
| C2 | -0.926 | -0.580 | 2.150 |
| C3 | -0.908 | -0.666 | 0.645 |
| N4 | -1.818 | 0.348 | 0.134 |
| C5 | -2.178 | 0.347 | -1.178 |
| C6 | -2.620 | 1.420 | -1.870 |
| C7 | -2.652 | 2.692 | -1.238 |
| N8 | -2.634 | 3.694 | -0.653 |
| C9 | 0.483 | -0.589 | 0.052 |
| C10 | 1.226 | -1.756 | -0.114 |
| C11 | 2.514 | -1.719 | -0.631 |
| C12 | 3.061 | -0.494 | -0.988 |
| Cl13 | 4.661 | -0.435 | -1.645 |
| C14 | 2.342 | 0.684 | -0.833 |
| C15 | 1.053 | 0.628 | -0.314 |
| H16 | 1.138 | -0.329 | 2.510 |
| H17 | 0.040 | -0.351 | 3.998 |
| H18 | -1.913 | -0.653 | 2.591 |
| H19 | -1.334 | -1.635 | 0.364 |
| H20 | -1.772 | 1.252 | 0.584 |
| H21 | -2.113 | -0.616 | -1.668 |
| H22 | -2.949 | 1.328 | -2.890 |
| H23 | 0.793 | -2.709 | 0.165 |
| H24 | 3.087 | -2.625 | -0.766 |
| H25 | 2.782 | 1.626 | -1.121 |
| H26 | 0.491 | 1.546 | -0.207 |

Bonds of each atom but hydrogen, with their lengths:
C1: C2 1.331, H16 1.081, H17 1.081
C2: C1 1.331, C3 1.508, H18 1.084
C3: C2 1.508, N4 1.455, C9 1.514, H19 1.095
N4: C3 1.455, C5 1.360, H20 1.011
C5: N4 1.360, C6 1.351, H21 1.082
C6: C5 1.351, C7 1.421, H22 1.076
C7: C6 1.421, N8 1.160
N8: C7 1.160
C9: C3 1.514, C10 1.393, C15 1.393
C10: C9 1.393, C11 1.388, H23 1.083
C11: C10 1.388, C12 1.388, H24 1.080
C12: C11 1.388, Cl13 1.731, C14 1.389
Cl13: C12 1.731
C14: C12 1.389, C15 1.391, H25 1.079
C15: C9 1.393, C14 1.391, H26 1.082

Double bonds: C1=C2, C5=C6
Triple bond: C7#N8
Aromatic bonds: C9:C10, C9:C15, C10:C11, C11:C12, C12:C14, C14:C15

SMILES: C=C[C@@H](N/C=C\C#N)c1ccc(Cl)cc1